## Calculated electron affinities of radicals (gas phase, 298.15 K, from a machine-learned potential, ±0.7 kcal/mol)

radical: anion | electron affinity (kcal/mol)
N#CC1CC[CH]C1=O: N#CC1CC[CH-]C1=O | 53.3
NC(=O)[C]1c2c(N)cccc2CC1C=Nc1nnncc1O: NC(=O)[C-]1c2c(N)cccc2CC1C=Nc1nnncc1O | 58.3
[NH]c1cccc2c1C(C(N)=O)C(C=Nc1nnncc1O)C2: [NH-]c1cccc2c1C(C(N)=O)C(C=Nc1nnncc1O)C2 | 59.4
N#C[C]1CCCC1=O: N#C[C-]1CCCC1=O | 61.4
[NH]C(=O)C1c2c(N)cccc2CC1C=Nc1nnncc1O: [NH-]C(=O)C1c2c(N)cccc2CC1C=Nc1nnncc1O | 101.0